Computed isomers (isolated molecules, 298.15 K)

C10H19NS (±0.2 kcal/mol)

| isomer | relative enthalpy (kcal/mol) |
| --- | --- |
| C1CCS[C@@H]2CCNC[C@@H]2CC1 | 0.0 |
| C1CCS[C@@H]2CCNC[C@H]2CC1 | 1.5 |

C10H9NO4 (±0.7 kcal/mol)

| isomer | relative enthalpy (kcal/mol) |
| --- | --- |
| NC(=O)c1cccc(C(=O)CC(=O)O)c1 | 0.0 |
| O=CCC(=O)Nc1cccc(C(=O)O)c1 | 7.1 |
| O=C(O)CC(=O)/N=C/Oc1ccccc1 | 25.5 |
| O=C(O)/C=C/C(=O)OCc1ccncc1 | 27.3 |
| O=C(O)[C@H]1NC(=O)[C@@H]1Oc1ccccc1 | 33.9 |
| O=C(O)CC(=O)O/N=C/c1ccccc1 | 46.1 |
| O=C1NC(=O)[C@@H](c2ccco2)[C@@H]1[C@@H]1CO1 | 48.2 |
| COC(=O)c1[nH]ccc1Oc1ccoc1 | 59.2 |
| C/C(=C\C(=O)O)c1ccc([N+](=O)[O-])cc1 | 82.1 |
| O=C(/C=C\O)Cc1ccc([N+](=O)[O-])cc1 | 92.3 |
| C=Cc1cccc(C(=O)OC)c1[N+](=O)[O-] | 101.1 |
| O=CCO/C=C/c1ccc([N+](=O)[O-])cc1 | 117.7 |

C9H19NO2 (±0.5 kcal/mol)

| isomer | relative enthalpy (kcal/mol) |
| --- | --- |
| CC(=O)C[C@@](N)(O)CC(C)(C)C | 0.0 |
| CC(=O)O[C@@H](CN(C)C)C(C)C | 8.5 |

C12H18BrN5O (±0.3 kcal/mol)

| isomer | relative enthalpy (kcal/mol) |
| --- | --- |
| O=C(Nc1cn[nH]n1)[C@@]1(Br)CCC[C@H]2NCCC[C@@H]21 | 0.0 |
| O=C(Nc1cn[nH]n1)[C@@]1(Br)CCC[C@@H]2NCCC[C@@H]21 | 5.3 |
| O=C(Nc1cn[nH]n1)[C@@]1(Br)CCC[C@@H]2NCCC[C@H]21 | 6.4 |
| O=C(Nc1cn[nH]n1)[C@@]1(Br)CCC[C@H]2NCCC[C@H]21 | 10.3 |

C12H17F3N2O3S (±0.9 kcal/mol)

| isomer | relative enthalpy (kcal/mol) |
| --- | --- |
| NC(=O)[C@@H]1CS[C@@H](C(=O)N[C@H]2CCC[C@H]2OC(F)(F)F)C1 | 0.0 |
| Cc1ncc(S(N)(=O)=O)c(C(F)(F)F)c1COC(C)(C)C | 50.4 |
| CC(C)NNc1ccc(SCCO)c(O)c1OC(F)(F)F | 59.5 |
| O=C(O[C@@H]1CCS1)N1CC[C@@H](/C=N/O)[C@@H](C(F)(F)F)CC1 | 71.4 |

C5H4ClFN4O3S2 (±0.3 kcal/mol)

| isomer | relative enthalpy (kcal/mol) |
| --- | --- |
| O=S(=O)(c1cnsn1)N(/C=C\F)/C(Cl)=N/O | 0.0 |
| O=S(=O)(c1cnsn1)N(/C=C/F)/C(Cl)=N/O | 0.9 |
| O=S(=O)(c1cnsn1)N(/C=C\F)/C(Cl)=N\O | 2.2 |
| O=S(=O)(c1cnsn1)N(/C=C/F)/C(Cl)=N\O | 3.7 |